## Calculated enthalpies of homolysis (isolated molecules, 298.15 K, from a machine-learned potential, ±0.02 eV)

### CC(=O)Nc1ccc(Br)s1

| bond | radicals formed | enthalpy of homolysis (eV) |
| --- | --- | --- |
| C-N | acetyl radical (C[C]=O) + [NH]c1ccc(Br)s1 | 3.228 |
| C-Br | CC(=O)Nc1cc[c]s1 + bromine atom ([Br]) | 3.642 |
| N-H | CC(=O)[N]c1ccc(Br)s1 + hydrogen atom ([H]) | 3.647 |
| C-C | methyl radical ([CH3]) + O=[C]Nc1ccc(Br)s1 | 3.923 |
| C-H | [CH2]C(=O)Nc1ccc(Br)s1 + hydrogen atom ([H]) | 4.235 |
| C-N | CC([NH])=O + Brc1cc[c]s1 | 4.885 |
| C-H | CC(=O)Nc1[c]cc(Br)s1 + hydrogen atom ([H]) | 5.028 |
| C-H | CC(=O)Nc1c[c]c(Br)s1 + hydrogen atom ([H]) | 5.061 |

### O=[N+]([O-])c1cc(O)ccn1

| bond | radicals formed | enthalpy of homolysis (eV) |
| --- | --- | --- |
| C-N | O=[N+][O-] + Oc1c[c]ncc1 | 2.879 |
| O-H | [O]c1ccnc([N+](=O)[O-])c1 + hydrogen atom ([H]) | 4.211 |
| C-H | O=[N+]([O-])c1cc(O)c[c]n1 + hydrogen atom ([H]) | 4.740 |
| C-O | O=[N+]([O-])c1c[c]ccn1 + hydroxyl radical ([OH]) | 4.932 |
| C-H | O=[N+]([O-])c1cc(O)[c]cn1 + hydrogen atom ([H]) | 5.003 |
| C-H | O=[N+]([O-])c1[c]c(O)ccn1 + hydrogen atom ([H]) | 5.022 |